Relaxed molecules: calculated positions (pm); atoms in the order of the SMILES, hydrogens last

C1: at (100.3, 104.3, -203.8)
C2: at (32.2, 12.9, -135.2)
C3: at (18.5, 13.7, 14.8)
C4: at (78.0, -113.7, 74.2)
S5: at (71.9, -121.0, 255.2)
C6: at (-128.4, 23.9, 48.9)
O7: at (-203.0, -69.8, 62.3)
O8: at (-169.1, 151.5, 59.0)
H9: at (109.0, 98.5, -311.3)
H10: at (148.8, 187.2, -154.0)
H11: at (-16.1, -69.4, -186.7)
H12: at (69.1, 101.2, 55.3)
H13: at (183.5, -118.8, 48.0)
H14: at (28.4, -201.4, 33.3)
H15: at (-58.9, -147.7, 263.8)
H16: at (-264.1, 148.8, 76.2)

SMILES: C=C[C@H](CS)C(=O)O


C1: at (143.3, 108.4, -313.3)
C2: at (106.0, -20.3, -240.9)
C3: at (64.8, 6.3, -99.2)
O4: at (-65.3, 64.6, -82.0)
C5: at (-41.8, -68.1, -32.4)
C6: at (-48.2, -84.6, 116.0)
C7: at (14.5, 23.7, 206.5)
C8: at (-105.4, 6.6, 302.3)
C9: at (-183.8, -57.2, 185.6)
H10: at (227.4, 157.6, -264.3)
H11: at (171.5, 88.9, -416.6)
H12: at (59.2, 177.5, -313.1)
H13: at (23.4, -69.8, -292.3)
H14: at (190.5, -89.5, -240.6)
H15: at (140.3, 52.2, -35.8)
H16: at (-92.4, -144.7, -90.6)
H17: at (-11.1, -183.7, 142.8)
H18: at (11.2, 120.5, 156.9)
H19: at (114.5, 5.6, 245.7)
H20: at (-146.8, 96.3, 347.8)
H21: at (-84.0, -66.3, 380.3)
H22: at (-239.5, 18.2, 129.9)
H23: at (-248.4, -142.1, 207.0)

SMILES: CC[C@H]1O[C@@H]1C1CCC1


C1: at (-92.7, -345.9, 241.7)
C2: at (-67.4, -226.5, 187.0)
C3: at (-159.5, -159.0, 96.3)
C4: at (-135.3, -41.4, 42.5)
C5: at (-109.8, 74.3, -12.7)
C6: at (-38.3, 91.3, -144.6)
C7: at (90.8, 167.6, -129.1)
C8: at (106.8, 288.5, -183.3)
C9: at (198.3, 100.4, -49.2)
H10: at (-22.2, -393.2, 308.4)
H11: at (-184.8, -398.6, 220.6)
H12: at (25.3, -175.1, 209.2)
H13: at (-252.6, -209.3, 72.8)
H14: at (-140.2, 165.1, 38.5)
H15: at (-103.4, 144.5, -214.1)
H16: at (-18.1, -7.5, -186.4)
H17: at (199.2, 343.5, -171.6)
H18: at (27.9, 335.2, -240.8)
H19: at (163.4, 78.9, 51.9)
H20: at (287.4, 162.2, -43.0)
H21: at (225.2, 4.7, -94.4)

SMILES: C=CC=C=CCC(=C)C


C1: at (274.6, -90.6, 117.3)
P2: at (172.7, -215.1, 28.9)
C3: at (18.1, -202.0, 126.5)
C4: at (126.2, -115.4, -119.3)
O5: at (71.5, 13.9, -88.8)
C6: at (-63.1, 25.4, -96.7)
O7: at (-136.0, -65.2, -130.7)
C8: at (-104.9, 160.0, -59.0)
C9: at (-236.0, 189.7, -60.3)
N10: at (-291.9, 308.3, -22.8)
H11: at (367.9, -74.5, 63.3)
H12: at (222.2, 4.3, 127.7)
H13: at (299.2, -129.1, 216.2)
H14: at (35.1, -246.9, 224.3)
H15: at (-12.9, -98.4, 140.3)
H16: at (-61.9, -256.5, 76.6)
H17: at (216.3, -96.8, -177.5)
H18: at (55.2, -171.5, -179.8)
H19: at (-29.0, 231.5, -30.8)
H20: at (-305.9, 112.5, -89.8)
H21: at (-385.2, 328.1, -53.4)
H22: at (-232.2, 388.2, -12.4)

SMILES: CP(C)COC(=O)/C=C/N


C1: at (-36.7, 134.3, -298.9)
C2: at (-119.0, 145.5, -170.9)
C3: at (-141.9, 293.3, -139.4)
C4: at (-254.4, 77.7, -190.8)
C5: at (-44.1, 83.8, -52.0)
C6: at (-8.3, -64.5, -64.5)
C7: at (60.9, -113.1, 59.7)
C8: at (-13.2, -162.2, 167.3)
C9: at (49.0, -202.5, 284.7)
C10: at (186.9, -192.7, 293.0)
N11: at (253.8, -235.4, 416.4)
O12: at (183.6, -278.0, 507.0)
O13: at (375.4, -225.6, 421.3)
C14: at (263.9, -144.6, 188.3)
C15: at (199.6, -104.9, 71.8)
H16: at (-23.5, 30.6, -329.6)
H17: at (62.1, 178.9, -285.8)
H18: at (-86.5, 186.7, -380.7)
H19: at (-200.3, 305.0, -47.9)
H20: at (-195.9, 342.3, -220.5)
H21: at (-46.9, 345.2, -125.7)
H22: at (-313.7, 81.4, -99.2)
H23: at (-243.5, -26.7, -220.1)
H24: at (-310.9, 128.1, -269.4)
H25: at (48.2, 140.3, -35.7)
H26: at (-104.7, 97.4, 38.1)
H27: at (57.0, -80.0, -150.5)
H28: at (-98.5, -123.7, -81.0)
H29: at (-120.8, -169.2, 159.1)
H30: at (-7.0, -240.9, 368.5)
H31: at (371.1, -139.1, 198.8)
H32: at (258.2, -67.4, -11.2)

SMILES: CC(C)(C)CCc1ccc([N+](=O)[O-])cc1


N1: at (-151.9, 40.6, 158.9)
N2: at (-166.5, 22.0, 20.8)
C3: at (-56.2, -10.6, -55.2)
O4: at (-68.5, -51.2, -169.7)
N5: at (65.7, 8.6, 2.6)
Si6: at (207.7, -23.6, -92.5)
H7: at (-186.1, -39.7, 210.0)
H8: at (-204.1, 122.2, 187.2)
H9: at (-252.7, -15.3, -15.4)
H10: at (64.5, 40.8, 98.0)
H11: at (214.1, 63.2, -210.9)
H12: at (214.6, -164.8, -132.5)
H13: at (319.7, 7.7, -1.6)

SMILES: NNC(=O)N[SiH3]